# Computed enthalpies of isomers (gas phase, 298.15 K)

## C8H14FNO (±0.2 kcal/mol)

isomer	enthalpy above the lowest of these (kcal/mol)
CC(=O)N[C@@H]1CCC[C@H](F)C1	0.0
CC(=O)N[C@@H]1CCC[C@@H](F)C1	0.1

## C7H6N6 (±0.2 kcal/mol)

isomer	enthalpy above the lowest of these (kcal/mol)
C(=C/c1nnn[nH]1)/c1ncccn1	0.0
C(=C\c1nnn[nH]1)/c1ncccn1	2.7

## C7H8O2 (±0.19 kcal/mol)

isomer	enthalpy above the lowest of these (kcal/mol)
CC#C/C=C\[C@@H](O)C=O	0.0
CC#C/C=C/[C@@H](O)C=O	1.0

## C10H18N2 (±0.2 kcal/mol)

isomer	enthalpy above the lowest of these (kcal/mol)
C1C[C@@H]2CNC[C@H]3CC[C@@]23CN1	0.0
C1C[C@@H]2CNC[C@@H]3CC[C@]23CN1	0.7
C1C[C@@H]2CNC[C@@H]3CC[C@@]23CN1	11.5
C1C[C@@H]2CNC[C@H]3CC[C@]23CN1	31.8

## C8H16N2O2S (±0.6 kcal/mol)

isomer	enthalpy above the lowest of these (kcal/mol)
CO[C@@H]1NC[C@H](NC(C)=O)[C@@H]1SC	0.0
CC(C)(C)C[C@@](N)(C#N)S(C)(=O)=O	9.8
C[C@@H]1[C@@H](NN)S[C@@H]2C[C@@H](CO)[C@]12O	33.9

## C15H30N2O2 (±0.8 kcal/mol)

isomer	enthalpy above the lowest of these (kcal/mol)
CC[C@@H]1CCO[C@@H](C(C)(C)CC)N[C@@H]2OCNC[C@@H]12	0.0
CN(C)[C@@]1(C(C)(C)C)CCC[C@@H]2OC[C@H](NO)C[C@@H]21	43.8